Computed heats of reaction (isolated molecules, 298.15 K, machine-learned potential, ±0.03 eV)

reaction	type	reaction enthalpy (eV)
CS(=O)(=O)c1cc(C(=O)O)n[nH]1 + chlorine (ClCl) → CS(=O)(=O)c1[nH]nc(C(=O)O)c1Cl + hydrogen chloride (Cl)	chlorination of the aromatic ring	-0.992
CS(=O)(=O)c1cc(C(=O)O)n[nH]1 + nitric acid (O[N+](=O)[O-]) → CS(=O)(=O)c1[nH]nc(C(=O)O)c1[N+](=O)[O-] + water (O)	nitration of the aromatic ring with nitric acid	-0.802
CS(=O)(=O)c1cc(C(=O)O)n[nH]1 + methanol (CO) → COC(=O)c1cc(S(C)(=O)=O)[nH]n1 + water (O)	esterification with methanol	-0.223
CS(=O)(=O)c1cc(C(=O)O)n[nH]1 → CS(=O)(=O)c1ccn[nH]1 + carbon dioxide (O=C=O)	loss of carbon dioxide	-0.293
CS(=O)(=O)c1cc(C(=O)O)n[nH]1 + chlorine (ClCl) → O=C(O)c1cc(S(=O)(=O)CCl)[nH]n1 + hydrogen chloride (Cl)	chlorination of a saturated carbon	-0.981
CS(=O)(=O)c1cc(C(=O)O)n[nH]1 + methylamine (CN) → CNC(=O)c1cc(S(C)(=O)=O)[nH]n1 + water (O)	condensation of the acid with methylamine	-0.474
CS(=O)(=O)c1cc(C(F)(F)F)n[nH]1 + nitric acid (O[N+](=O)[O-]) → CS(=O)(=O)c1[nH]nc(C(F)(F)F)c1[N+](=O)[O-] + water (O)	nitration of the aromatic ring with nitric acid	-0.853
CS(=O)(=O)c1cc(C(F)(F)F)n[nH]1 + chlorine (ClCl) → CS(=O)(=O)c1[nH]nc(C(F)(F)F)c1Cl + hydrogen chloride (Cl)	chlorination of the aromatic ring	-1.009
CS(=O)(=O)c1cc(C(F)(F)F)n[nH]1 + chlorine (ClCl) → O=S(=O)(CCl)c1cc(C(F)(F)F)n[nH]1 + hydrogen chloride (Cl)	chlorination of a saturated carbon	-0.981
CS(=O)(=O)c1cc(C(N)=O)[nH]n1 + nitric acid (O[N+](=O)[O-]) → CS(=O)(=O)c1n[nH]c(C(N)=O)c1[N+](=O)[O-] + water (O)	nitration of the aromatic ring with nitric acid	-0.958
CS(=O)(=O)c1cc(C(N)=O)[nH]n1 + chlorine (ClCl) → NC(=O)c1cc(S(=O)(=O)CCl)n[nH]1 + hydrogen chloride (Cl)	chlorination of a saturated carbon	-0.998
CS(=O)(=O)c1cc(C(N)=O)[nH]n1 + chlorine (ClCl) → CS(=O)(=O)c1n[nH]c(C(N)=O)c1Cl + hydrogen chloride (Cl)	chlorination of the aromatic ring	-1.054
CS(=O)(=O)c1cc(C(N)=O)[nH]n1 + water (O) → CS(=O)(=O)c1cc(C(=O)O)[nH]n1 + ammonia (N)	hydrolysis of the C(=O)-N bond	0.121
CS(=O)(=O)c1cc(C(N)=O)[nH]n1 + methane (C) → Cc1cc(S(C)(=O)=O)n[nH]1 + formamide (NC=O)	exchange of groups with methane	0.367
CS(=O)(=O)c1ccn[nH]1 + nitric acid (O[N+](=O)[O-]) → CS(=O)(=O)c1cc([N+](=O)[O-])n[nH]1 + water (O)	nitration of the aromatic ring with nitric acid	-1.037
CS(=O)(=O)c1ccn[nH]1 + chlorine (ClCl) → CS(=O)(=O)c1[nH]ncc1Cl + hydrogen chloride (Cl)	chlorination of the aromatic ring	-1.074
CS(=O)(=O)c1ccn[nH]1 + chlorine (ClCl) → O=S(=O)(CCl)c1ccn[nH]1 + hydrogen chloride (Cl)	chlorination of a saturated carbon	-0.992
CS(=O)(=O)c1ccn[nH]1 + chlorine (ClCl) → CS(=O)(=O)c1cc(Cl)n[nH]1 + hydrogen chloride (Cl)	chlorination of the aromatic ring	-1.149
CS(=O)(=O)c1ccn[nH]1 + nitric acid (O[N+](=O)[O-]) → CS(=O)(=O)c1[nH]ncc1[N+](=O)[O-] + water (O)	nitration of the aromatic ring with nitric acid	-1.053